# Geometry, calculated (isolated molecules, Å, at the energy minimum)

## COC(=O)[C@@H](O)C(=O)OCO, C5H8O6

Rotational constants (GHz): 1.514, 0.810, 0.656

19
COC(=O)[C@@H](O)C(=O)OCO C5H8O6
H -1.080 2.008 1.583
H -0.419 -3.356 1.063
O 0.901 1.151 -0.554
O 2.215 -0.092 -2.040
C -0.421 -2.426 1.617
H 2.795 1.567 -1.080
O -0.856 -1.426 0.681
H -1.110 -2.474 2.456
C -1.339 0.817 0.118
H -2.288 0.517 -0.328
C 1.918 1.172 -1.577
H 1.477 -0.365 -2.595
C -0.304 0.791 -1.001
H 0.575 -2.186 1.977
H 1.569 1.834 -2.367
C -0.937 -0.199 1.176
O -0.542 0.468 -2.138
O -0.711 0.116 2.317
O -1.444 2.083 0.691

## COC(=O)[C@@H](O)C(=O)OCOC(C)=O, C7H10O7

Rotational constants (GHz): 0.860, 0.608, 0.469

24
COC(=O)[C@@H](O)C(=O)OCOC(C)=O C7H10O7
H 0.465 -2.614 0.144
C 2.229 0.797 0.324
O -1.085 -1.882 1.310
O 1.065 1.364 -1.654
H -3.614 -1.728 0.891
O 0.272 2.169 0.296
C -1.647 -1.156 0.312
H 0.538 -2.867 1.930
O 2.415 1.276 1.618
C 0.279 -2.188 1.126
H -3.526 -0.332 -0.218
C 1.075 1.536 -0.344
H 1.574 1.668 1.885
O -1.047 -0.831 -0.678
C 1.873 -0.687 0.279
H 3.138 0.925 -0.260
O 1.012 -0.988 1.275
H -0.162 2.971 -2.131
C -3.069 -0.823 0.633
H 0.089 1.717 -3.380
C -0.083 1.906 -2.328
H -0.975 1.392 -1.983
O 2.271 -1.459 -0.545
H -3.088 -0.164 1.498

## COC(=O)[C@@H](O)C(C)C, C6H12O3

Rotational constants (GHz): 2.670, 1.082, 0.947

21
COC(=O)[C@@H](O)C(C)C C6H12O3
H -0.339 2.352 1.375
C -0.564 -0.852 0.061
H 2.418 0.106 -3.003
H 2.697 -1.483 -2.236
H -3.077 0.215 0.001
C 0.866 -0.981 -0.417
H 3.104 0.001 -1.357
H -1.206 -1.287 -0.712
O 1.072 -0.367 -1.581
H 0.156 -1.940 1.464
H -0.052 0.818 2.198
H 1.004 1.327 0.877
C 2.418 -0.446 -2.071
O 1.720 -1.570 0.202
C -2.408 0.702 0.710
H -0.868 1.090 -0.731
H -2.526 0.216 1.677
H -2.715 1.743 0.807
C -0.959 0.618 0.250
O -0.714 -1.580 1.255
C -0.028 1.318 1.231